## Conformers (calculated, isolated molecules, atoms numbered as in the SMILES, hydrogens last, ±0.1 kcal/mol)

### CC(O)(O)Cl

| conformer | shape | ΔE (kcal/mol) |
| --- | --- | --- |
| 1 | C1-C2-O3-H9 171°; C1-C2-O4-H10 75° | 0.00 |
| 2 | C1-C2-O3-H9 171°; C1-C2-O4-H10 -166° | 0.89 |

### CC(=O)C=C=C[S@](C)=O

| conformer | shape | ΔE (kcal/mol) |
| --- | --- | --- |
| 1 | C1-C2-C4-C5 -8°; C5-C6-S7-C8 109° | 0.00 |
| 2 | C1-C2-C4-C5 7°; C5-C6-S7-C8 124° | 0.03 |
| 3 | C1-C2-C4-C5 1°; C5-C6-S7-C8 -123° | 0.06 |
| 4 | C1-C2-C4-C5 -3°; C5-C6-S7-C8 -120° | 0.54 |

### C=C(C)/C=C\C=N/[S@](C)=O

| conformer | shape | ΔE (kcal/mol) |
| --- | --- | --- |
| 1 | C1-C2-C4-C5 -47°; C4-C5-C6-N7 169°; C6-N7-S8-C9 135° | 0.00 |
| 2 | C1-C2-C4-C5 -180°; C4-C5-C6-N7 180°; C6-N7-S8-C9 132° | 0.28 |

### C=C(C)/C=C\C=N\[S@](C)=O

| conformer | shape | ΔE (kcal/mol) |
| --- | --- | --- |
| 1 | C1-C2-C4-C5 179°; C4-C5-C6-N7 179°; C6-N7-S8-C9 121° | 0.00 |
| 2 | C1-C2-C4-C5 -47°; C4-C5-C6-N7 174°; C6-N7-S8-C9 122° | 0.75 |

### O=C/C=C(\Br)C1CC1

| conformer | shape | ΔE (kcal/mol) |
| --- | --- | --- |
| 1 | O1-C2-C3-C4 179°; C3-C4-C6-C7 -20° | 0.00 |
| 2 | O1-C2-C3-C4 -5°; C3-C4-C6-C7 -21° | 3.83 |

### CC(=O)C=N

| conformer | shape | ΔE (kcal/mol) |
| --- | --- | --- |
| 1 | C1-C2-C4-N5 0° | 0.00 |
| 2 | C1-C2-C4-N5 180° | 1.24 |
| 3 | C1-C2-C4-N5 0° | 2.09 |